Bond strengths (calculated, gas phase, 298.15 K, from a machine-learned potential, ±2 kJ/mol)

CC=C=COC(C)=O:

bond: radicals formed | bond dissociation enthalpy (kJ/mol)
C-C: methyl radical ([CH3]) + [CH]=C=COC(C)=O | 327.3
C-O: [CH]=C=CC + CC([O])=O | 312.9
C-O: CC=C=C[O] + acetyl radical (C[C]=O) | 315.3
C-C: CC=C=CO[C]=O + methyl radical ([CH3]) | 396.3
C-H: [CH2]C=C=COC(C)=O + hydrogen atom ([H]) | 371.2
C-H: C[C]=C=COC(C)=O + hydrogen atom ([H]) | 356.8
C-H: CC=C=[C]OC(C)=O + hydrogen atom ([H]) | 416.5
C-H: [CH2]C(=O)OC=C=CC + hydrogen atom ([H]) | 411.3

O=[N+]([O-])CNc1cccc(-c2ccccc2)c1:

C-N: [CH2][N+](=O)[O-] + [NH]c1cccc(-c2ccccc2)c1 | 320.3
C-N: [NH]C[N+](=O)[O-] + [c]1cccc(-c2ccccc2)c1 | 427.4
C-C: O=[N+]([O-])CNc1c[c]ccc1 + phenyl radical ([c]1ccccc1) | 496.1
C-H: O=[N+]([O-])[CH]Nc1cccc(-c2ccccc2)c1 + hydrogen atom ([H]) | 347.6
N-H: O=[N+]([O-])C[N]c1cccc(-c2ccccc2)c1 + hydrogen atom ([H]) | 391.2
C-H: O=[N+]([O-])CNc1[c]ccc(-c2ccccc2)c1 + hydrogen atom ([H]) | 473.4
C-H: O=[N+]([O-])CNc1c[c]cc(-c2ccccc2)c1 + hydrogen atom ([H]) | 472.0
C-H: O=[N+]([O-])CNc1cc[c]c(-c2ccccc2)c1 + hydrogen atom ([H]) | 475.6
C-H: O=[N+]([O-])CNc1cccc(-c2[c]cccc2)c1 + hydrogen atom ([H]) | 470.9
C-H: O=[N+]([O-])CNc1cccc(-c2c[c]ccc2)c1 + hydrogen atom ([H]) | 471.1
C-H: O=[N+]([O-])CNc1cccc(-c2cc[c]cc2)c1 + hydrogen atom ([H]) | 472.6
C-H: O=[N+]([O-])CNc1[c]c(-c2ccccc2)ccc1 + hydrogen atom ([H]) | 469.8
C-N: O=[N+][O-] + [CH2]Nc1cccc(-c2ccccc2)c1 | 230.9

C=Cc1cc(C#N)cc(C=O)c1:

C-C: vinyl radical ([CH]=C) + N#Cc1c[c]cc(C=O)c1 | 488.7
C-C: C=Cc1c[c]cc(C=O)c1 + [C]#N | 554.7
C-C: C=Cc1c[c]cc(C#N)c1 + formyl radical ([CH]=O) | 411.7
C-H: [CH]=Cc1cc(C#N)cc(C=O)c1 + hydrogen atom ([H]) | 465.8
C-H: C=[C]c1cc(C#N)cc(C=O)c1 + hydrogen atom ([H]) | 434.2
C-H: C=Cc1[c]c(C#N)cc(C=O)c1 + hydrogen atom ([H]) | 477.4
C-H: C=Cc1cc(C#N)[c]c(C=O)c1 + hydrogen atom ([H]) | 483.8
C-H: C=Cc1cc([C]=O)cc(C#N)c1 + hydrogen atom ([H]) | 382.8
C-H: C=Cc1[c]c(C=O)cc(C#N)c1 + hydrogen atom ([H]) | 475.0

CS(=O)(=O)c1cc(Br)oc1O:

C-S: methyl radical ([CH3]) + O=[S](=O)c1cc(Br)oc1O | 308.6
C-S: C[S](=O)=O + Oc1[c]cc(Br)o1 | 404.5
C-Br: CS(=O)(=O)c1c[c]oc1O + bromine atom ([Br]) | 361.8
C-O: CS(=O)(=O)c1[c]oc(Br)c1 + hydroxyl radical ([OH]) | 532.2
C-H: [CH2]S(=O)(=O)c1cc(Br)oc1O + hydrogen atom ([H]) | 434.6
C-H: CS(=O)(=O)c1[c]c(Br)oc1O + hydrogen atom ([H]) | 511.0
O-H: CS(=O)(=O)c1cc(Br)oc1[O] + hydrogen atom ([H]) | 312.7